Geometry (computed, isolated molecules, Å, at the energy minimum)

23
C9H12ClP
Cl -3.184 0.200 -3.726
C -1.853 -1.270 -1.894
H 1.356 0.023 -0.305
C 3.149 0.856 0.548
C -1.256 -1.459 -0.652
C 1.024 0.310 1.798
H 3.792 0.585 -0.288
H -1.919 1.554 0.739
H 3.741 0.789 1.462
H -2.938 1.916 -1.481
C -2.465 0.975 -1.241
H 1.563 0.195 2.743
H 0.012 -1.939 1.746
C -1.883 0.763 0.001
H -0.781 -2.407 -0.437
C -1.260 -0.450 0.313
P -0.541 -0.658 1.978
H 0.729 1.362 1.746
H 2.237 -1.090 0.719
C 1.925 -0.047 0.624
H -1.852 -2.055 -2.635
H 2.853 1.897 0.420
C -2.448 -0.049 -2.179
SMILES: CCC[P@@H]c1ccc(Cl)cc1

23
C9H13P
C 0.422 -0.699 1.812
C 0.409 1.192 -2.650
C -0.209 0.681 1.934
C -1.319 -0.611 -1.433
C 1.649 -0.849 2.703
H -1.048 -1.818 -3.185
H 2.414 -0.122 2.429
C -0.999 0.578 -0.774
H 0.500 -0.218 -4.268
H 0.697 -0.881 0.772
C -0.138 1.481 -1.405
H -0.322 -1.455 2.073
H 1.081 1.897 -3.119
C 0.082 0.004 -3.296
H -0.527 0.867 2.963
H 1.395 -0.685 3.750
C -0.789 -0.893 -2.688
H -1.983 -1.323 -0.961
H 0.103 2.420 -0.921
H -2.351 -0.200 1.088
H 2.085 -1.843 2.614
P -1.678 1.023 0.861
H 0.526 1.457 1.700
SMILES: CCC[P@@H]c1ccccc1

20
C7H11OP
H -1.039 0.661 0.723
C -0.186 -2.590 0.024
H -0.172 3.564 1.180
H 1.768 1.857 0.904
C 0.597 -1.506 -0.232
H -0.621 -1.875 -3.155
H -1.534 -3.733 -1.378
H -0.939 2.953 -0.284
C 1.039 1.156 0.490
H -1.832 2.971 1.236
H 2.789 -0.511 0.023
P 1.657 -0.545 0.867
O 0.461 -1.149 -1.551
H -0.282 1.260 2.184
H 1.006 1.313 -0.589
C -0.410 -2.024 -2.112
C -0.335 1.406 1.103
C -0.841 -2.930 -1.200
C -0.851 2.804 0.792
H -0.276 -3.081 0.977
SMILES: CCC[P@@H]c1ccco1

13
C3H9P
H -1.261 1.068 2.598
C 0.441 0.025 -0.630
H 1.125 -0.914 -2.463
H 0.198 1.778 1.919
C 0.731 -1.200 -1.489
H -1.443 -0.904 0.639
H 1.355 0.604 -0.481
H -0.175 -1.783 -1.653
H -0.280 0.680 -1.121
C -0.691 1.197 1.679
H 1.460 -1.851 -1.007
H -1.293 1.752 0.961
P -0.166 -0.452 1.048
SMILES: CC[P@@H]C

22
C6H15P
H 3.918 -0.925 -0.035
C 1.832 -0.337 0.086
H -2.642 -1.035 0.726
C 2.933 -1.389 -0.024
C -1.030 0.271 0.069
H 2.893 -2.084 0.814
H -2.487 -0.917 -1.029
C -0.978 1.038 1.390
H -1.165 0.379 2.239
H -3.177 0.426 -0.114
H 0.199 1.720 -0.999
C -2.415 -0.356 -0.096
C -0.765 1.223 -1.093
H 1.893 0.363 -0.746
H -0.010 1.519 1.537
H -1.741 1.820 1.393
H 2.827 -1.969 -0.941
H -0.788 0.697 -2.048
H 1.959 0.236 1.007
H 0.103 -1.529 -1.192
P 0.175 -1.151 0.171
H -1.534 2.000 -1.116
SMILES: CC[P@@H]C(C)(C)C

16
C4H8F3P
H -0.546 1.167 -1.033
F 0.274 -3.010 -0.990
H 1.837 -1.713 0.493
F -0.906 -1.224 -1.195
H 0.219 -1.460 1.114
H -2.234 1.880 0.696
H 0.027 2.538 -0.097
C 0.340 -1.670 -0.978
P 1.310 0.632 0.500
C -1.366 1.283 0.969
H -1.684 0.242 1.007
C 0.908 -1.170 0.321
F 1.078 -1.310 -2.034
H -1.053 1.578 1.970
C -0.237 1.480 -0.039
H 2.033 0.756 -0.705
SMILES: CC[P@@H]CC(F)(F)F